**Calculated electron affinities of radicals (gas phase, 298.15 K, ±2 kJ/mol)**

| radical | anion | electron affinity (kJ/mol) |
| --- | --- | --- |
| N=C([O])Cc1ccc([N+](=O)[O-])cc1 | N=C([O-])Cc1ccc([N+](=O)[O-])cc1 | 328 |
| N#C[N]C(=S)N[N+](=O)[O-] | N#C[N-]C(=S)N[N+](=O)[O-] | 400 |
| COC(=O)c1ccc(C[NH])[nH]1 | COC(=O)c1ccc(C[NH-])[nH]1 | 147 |
| COC(=O)C1=CC=C(CN)[N]1 | COC(=O)c1ccc(CN)[n-]1 | 272 |
| C[Si](C)(C)[CH]C(=O)CC(N)=O | C[Si](C)(C)[CH-]C(=O)CC(N)=O | 271 |
| C[Si](C)(C)CC(=O)[CH]C(N)=O | C[Si](C)(C)CC(=O)[CH-]C(N)=O | 273 |
| C[Si](C)(C)CC(=O)CC([NH])=O | C[Si](C)(C)CC(=O)CC([NH-])=O | 322 |
| CC(C)(C)c1cccc([N]C(=O)CBr)c1 | CC(C)(C)c1cccc([N-]C(=O)CBr)c1 | 286 |
| CC(C)(C)c1cccc(NC(=O)[CH]Br)c1 | CC(C)(C)c1cccc(NC(=O)[CH-]Br)c1 | 210 |